**Reaction thermochemistry (calculated, isolated molecules, 298.15 K, machine-learned potential, ±0.02 eV)**

reaction	type	heat of reaction (eV)	ΔG (eV)	log10 K
O=[N+]([O-])c1ccc(CCCOO)cc1 -> O=[N+]([O-])c1ccc(C=CCOO)cc1 + [H][H]	reverse of the hydrogenation of the C=C bond	1.207	0.815	-13.8
OC=CCO + CS(C)=O -> OC=CCOO + CSC	reverse of the oxidation of dimethyl sulfide by the hydroperoxide	1.954	1.948	-32.9
OCCCC(Cl)COO -> OCCC=CCOO + Cl	reverse of the addition of hydrogen chloride to the C=C bond	0.677	0.188	-3.2
OOCCC(Cl)Br -> OOCC=CBr + Cl	reverse of the addition of hydrogen chloride to the C=C bond	0.641	0.164	-2.8
CC=CC(F)F + COO -> OOCC=CC(F)F + C	reverse of the exchange of groups with methane	-0.128	-0.039	0.7
OOCCC(O)C1CCC1 -> OOCC=CC1CCC1 + O	reverse of the addition of water to the C=C bond	0.487	-0.024	0.4